Electron affinities of radicals, computed (gas phase, 298.15 K, machine-learned potential, ±0.4 kcal/mol):

radical: anion | electron affinity (kcal/mol)
CC(=O)CNC[NH]: CC(=O)CNC[NH-] | 27.9
CC(=O)[CH]NCN: CC(=O)[CH-]NCN | 30.9
CC(=O)C[N]CN: CC(=O)C[N-]CN | 32.5
[CH2]C(=O)CNCN: [CH2-]C(=O)CNCN | 48.5
CC(=O)[C]1COC(=O)C1: CC(=O)[C-]1COC(=O)C1 | 50.8
CC(=O)C1[CH]C(=O)OC1: CC(=O)C1[CH-]C(=O)OC1 | 51.9
[CH2]C(=O)C1COC(=O)C1: [CH2-]C(=O)C1COC(=O)C1 | 58.8